**Calculated geometry (isolated molecules, Å, at the energy minimum)**

C/C(=C\c1ccc(Cl)cc1)C(N)=O, C10H10ClNO

23
C/C(=C\c1ccc(Cl)cc1)C(N)=O
C -2.1111 -0.1854 0.9787
C -1.1414 -1.1898 0.4372
C 0.0939 -0.9266 -0.0268
C 0.7245 0.3885 -0.1959
C 0.0218 1.5193 -0.6228
C 0.6645 2.7381 -0.7969
C 2.0253 2.8325 -0.5388
Cl 2.8307 4.3478 -0.7572
C 2.7529 1.7242 -0.1254
C 2.0995 0.5105 0.0319
C -1.5901 -2.6160 0.5567
N -1.0613 -3.4961 -0.3457
O -2.3621 -2.9734 1.4273
H -2.8766 0.0643 0.2417
H -1.6105 0.7311 1.2794
H -2.6181 -0.6241 1.8351
H 0.7368 -1.7700 -0.2541
H -1.0313 1.4439 -0.8499
H 0.1207 3.6065 -1.1377
H 3.8124 1.8139 0.0618
H 2.6631 -0.3581 0.3459
H -0.7000 -3.1565 -1.2165
H -1.4436 -4.4246 -0.3280

Rotational constants (GHz): 2.494, 0.258, 0.243

C/C(=C/c1ccc(Cl)cc1)CCO, C11H13ClO

26
C/C(=C/c1ccc(Cl)cc1)CCO
C 1.5997 2.4797 -0.8753
C 0.7381 1.3828 -0.3158
C 0.2578 0.4259 -1.1284
C -0.6449 -0.6954 -0.8104
C -1.6465 -1.0092 -1.7368
C -2.5445 -2.0428 -1.5139
C -2.4321 -2.7924 -0.3506
Cl -3.5449 -4.0871 -0.0597
C -1.4329 -2.5261 0.5739
C -0.5430 -1.4835 0.3410
C 0.4545 1.4754 1.1572
C 1.6856 1.1521 2.0016
O 2.1826 -0.1544 1.7617
H 2.5725 2.5159 -0.3812
H 1.7672 2.3498 -1.9421
H 1.1289 3.4514 -0.7136
H 0.4969 0.5182 -2.1838
H -1.7295 -0.4243 -2.6435
H -3.3203 -2.2702 -2.2297
H -1.3456 -3.1348 1.4617
H 0.2494 -1.3022 1.0528
H -0.3645 0.8171 1.4391
H 0.1532 2.5010 1.3912
H 2.4684 1.8953 1.8261
H 1.4295 1.1850 3.0583
H 2.3645 -0.2270 0.8204

Rotational constants (GHz): 1.561, 0.315, 0.274

C/C(=C/c1ccc(Cl)cc1)Cc1ccccc1, C16H15Cl

32
C/C(=C/c1ccc(Cl)cc1)Cc1ccccc1
C -2.9402 -0.1541 0.8765
C -1.4688 -0.4369 0.7959
C -1.0253 -1.6549 0.4463
C 0.3674 -2.1096 0.3093
C 1.3860 -1.3167 -0.2301
C 2.6863 -1.7951 -0.3404
C 2.9764 -3.0834 0.0845
Cl 4.5967 -3.6811 -0.0435
C 1.9825 -3.9047 0.6006
C 0.6885 -3.4145 0.7004
C -0.5781 0.7168 1.1602
C -0.4607 1.7832 0.0893
C -0.0241 3.0629 0.4376
C 0.1305 4.0509 -0.5263
C -0.1577 3.7763 -1.8600
C -0.5973 2.5084 -2.2172
C -0.7455 1.5185 -1.2486
H -3.2267 0.0880 1.9020
H -3.5301 -1.0051 0.5427
H -3.1982 0.7102 0.2616
H -1.7727 -2.4239 0.2764
H 1.1636 -0.3235 -0.5943
H 3.4673 -1.1782 -0.7595
H 2.2231 -4.9087 0.9166
H -0.0890 -4.0518 1.1007
H 0.4198 0.3573 1.4162
H -0.9806 1.1875 2.0616
H 0.1968 3.2839 1.4744
H 0.4705 5.0355 -0.2370
H -0.0443 4.5450 -2.6111
H -0.8272 2.2852 -3.2496
H -1.0889 0.5326 -1.5350

Rotational constants (GHz): 0.719, 0.207, 0.173

C/C(=C\c1ccc(Cl)cc1)Cc1ccccc1, C16H15Cl

32
C/C(=C\c1ccc(Cl)cc1)Cc1ccccc1
C 0.4260 0.0598 1.6214
C 0.2579 -0.8069 0.4083
C 1.0499 -0.7789 -0.6753
C 2.1962 0.1069 -0.9308
C 3.3272 -0.4134 -1.5693
C 4.4350 0.3773 -1.8393
C 4.4098 1.7187 -1.4810
Cl 5.7865 2.7156 -1.8122
C 3.2927 2.2732 -0.8729
C 2.1934 1.4663 -0.6042
C -0.8976 -1.7719 0.4661
C -2.2298 -1.0620 0.5532
C -2.6073 -0.1608 -0.4440
C -3.8292 0.4962 -0.3807
C -4.6935 0.2642 0.6860
C -4.3254 -0.6272 1.6855
C -3.0992 -1.2839 1.6176
H 0.2662 -0.5362 2.5215
H 1.4156 0.5060 1.6729
H -0.3171 0.8597 1.6392
H 0.8554 -1.5113 -1.4529
H 3.3421 -1.4586 -1.8489
H 5.3089 -0.0349 -2.3215
H 3.2820 3.3239 -0.6232
H 1.3142 1.9078 -0.1575
H -0.7876 -2.4185 1.3404
H -0.8809 -2.4113 -0.4182
H -1.9331 0.0264 -1.2705
H -4.1085 1.1886 -1.1627
H -5.6446 0.7751 0.7357
H -4.9890 -0.8126 2.5184
H -2.8160 -1.9775 2.3992

Rotational constants (GHz): 1.351, 0.142, 0.137